## Conformers of CC#CCC(=O)C(=O)CS, calculated (isolated molecules, atoms numbered as in the SMILES, hydrogens last, ±0.4 kJ/mol)

conformer: shape | relative energy (kJ/mol)
1: C3-C4-C5-O6 3°; C4-C5-C7-O8 -9°; C5-C7-C9-S10 -72°; C7-C9-S10-H18 77° | 0.00
2: C3-C4-C5-O6 110°; C4-C5-C7-O8 -22°; C5-C7-C9-S10 -70°; C7-C9-S10-H18 76° | 0.54
3: C3-C4-C5-O6 -105°; C4-C5-C7-O8 7°; C5-C7-C9-S10 -78°; C7-C9-S10-H18 76° | 2.46
4: C3-C4-C5-O6 -113°; C4-C5-C7-O8 23°; C5-C7-C9-S10 -166°; C7-C9-S10-H18 -28° | 3.76
5: C3-C4-C5-O6 1°; C4-C5-C7-O8 0°; C5-C7-C9-S10 165°; C7-C9-S10-H18 32° | 4.13